Conformers, computed (gas phase, atoms numbered as in the SMILES, hydrogens last, ±0.004 eV):

**NCC(=O)O/N=C\C1CCC1**

conformer,shape,ΔE (eV)
1,H12-N1-C2-C3 58°; N1-C2-C3-O4 0°; C2-C3-O5-N6 -1°; C3-O5-N6-C7 180°; N6-C7-C8-C9 70°,0.000
2,H12-N1-C2-C3 -58°; N1-C2-C3-O4 0°; C2-C3-O5-N6 180°; C3-O5-N6-C7 180°; N6-C7-C8-C9 174°,0.033
3,H12-N1-C2-C3 150°; N1-C2-C3-O4 -11°; C2-C3-O5-N6 3°; C3-O5-N6-C7 -179°; N6-C7-C8-C9 176°,0.057
4,H12-N1-C2-C3 63°; N1-C2-C3-O4 108°; C2-C3-O5-N6 -2°; C3-O5-N6-C7 -176°; N6-C7-C8-C9 -71°,0.069
5,H12-N1-C2-C3 -57°; N1-C2-C3-O4 0°; C2-C3-O5-N6 -179°; C3-O5-N6-C7 -179°; N6-C7-C8-C9 -77°,0.071

**NCC(=O)O/N=C\CCl**

conformer,shape,ΔE (eV)
1,H10-N1-C2-C3 58°; N1-C2-C3-O4 0°; C2-C3-O5-N6 0°; C3-O5-N6-C7 179°; N6-C7-C8-Cl9 -177°,0.000
2,H10-N1-C2-C3 58°; N1-C2-C3-O4 -1°; C2-C3-O5-N6 -178°; C3-O5-N6-C7 -177°; N6-C7-C8-Cl9 178°,0.027
3,H10-N1-C2-C3 54°; N1-C2-C3-O4 -6°; C2-C3-O5-N6 176°; C3-O5-N6-C7 173°; N6-C7-C8-Cl9 -175°,0.028
4,H10-N1-C2-C3 55°; N1-C2-C3-O4 -108°; C2-C3-O5-N6 3°; C3-O5-N6-C7 177°; N6-C7-C8-Cl9 179°,0.074

**NCC(=O)O/N=C\CF**

conformer,shape,ΔE (eV)
1,H10-N1-C2-C3 -58°; N1-C2-C3-O4 0°; C2-C3-O5-N6 0°; C3-O5-N6-C7 179°; N6-C7-C8-F9 -180°,0.000
2,H10-N1-C2-C3 -56°; N1-C2-C3-O4 2°; C2-C3-O5-N6 -178°; C3-O5-N6-C7 -178°; N6-C7-C8-F9 179°,0.027
3,H10-N1-C2-C3 -32°; N1-C2-C3-O4 11°; C2-C3-O5-N6 -2°; C3-O5-N6-C7 -179°; N6-C7-C8-F9 179°,0.058
4,H10-N1-C2-C3 64°; N1-C2-C3-O4 108°; C2-C3-O5-N6 -4°; C3-O5-N6-C7 -176°; N6-C7-C8-F9 179°,0.074

**NCC(=O)O/N=C/c1ccc(F)cc1**

conformer,shape,ΔE (eV)
1,H15-N1-C2-C3 -56°; N1-C2-C3-O4 1°; C2-C3-O5-N6 -180°; C3-O5-N6-C7 179°; N6-C7-C8-C9 0°,0.000
2,H15-N1-C2-C3 -57°; N1-C2-C3-O4 0°; C2-C3-O5-N6 0°; C3-O5-N6-C7 180°; N6-C7-C8-C9 0°,0.005
3,H15-N1-C2-C3 -38°; N1-C2-C3-O4 22°; C2-C3-O5-N6 -175°; C3-O5-N6-C7 -176°; N6-C7-C8-C9 -1°,0.057
4,H15-N1-C2-C3 149°; N1-C2-C3-O4 -10°; C2-C3-O5-N6 2°; C3-O5-N6-C7 -179°; N6-C7-C8-C9 1°,0.066

**NCC(=O)O/N=C\c1ccc([N+](=O)[O-])cc1**

conformer,shape,ΔE (eV)
1,H17-N1-C2-C3 58°; N1-C2-C3-O4 0°; C2-C3-O5-N6 2°; C3-O5-N6-C7 -178°; N6-C7-C8-C9 178°,0.000
2,H17-N1-C2-C3 57°; N1-C2-C3-O4 -2°; C2-C3-O5-N6 179°; C3-O5-N6-C7 180°; N6-C7-C8-C9 176°,0.042
3,H17-N1-C2-C3 31°; N1-C2-C3-O4 -11°; C2-C3-O5-N6 3°; C3-O5-N6-C7 -178°; N6-C7-C8-C9 -180°,0.058

**NCC(=O)O/N=C/c1ccco1**

conformer,shape,ΔE (eV)
1,H13-N1-C2-C3 -56°; N1-C2-C3-O4 0°; C2-C3-O5-N6 1°; C3-O5-N6-C7 180°; N6-C7-C8-C9 180°,0.000
2,H13-N1-C2-C3 -58°; N1-C2-C3-O4 0°; C2-C3-O5-N6 180°; C3-O5-N6-C7 -180°; N6-C7-C8-C9 0°,0.004
3,H13-N1-C2-C3 -57°; N1-C2-C3-O4 1°; C2-C3-O5-N6 0°; C3-O5-N6-C7 180°; N6-C7-C8-C9 -1°,0.004
4,H13-N1-C2-C3 -57°; N1-C2-C3-O4 0°; C2-C3-O5-N6 -180°; C3-O5-N6-C7 -180°; N6-C7-C8-C9 180°,0.032